Deprotonation enthalpies (calculated, isolated molecules, 298.15 K, ±2 kJ/mol):

O=Cc1ccc2c(O)c[nH]c2c1:

| ion formed | atom | deprotonation enthalpy (kJ/mol) |
| --- | --- | --- |
| O=Cc1ccc2c(O)c[n-]c2c1 | N | 1412.1 |
| O=Cc1ccc2c([O-])c[nH]c2c1 | O | 1439.4 |

CC(=O)OC1C(=O)NC(=O)C1CN:

| ion formed | atom | deprotonation enthalpy (kJ/mol) |
| --- | --- | --- |
| CC(=O)OC1C(=O)[N-]C(=O)C1CN | N | 1406.3 |
| CC(=O)OC1C(=O)NC(=O)[C-]1CN | C | 1470.9 |
| CC(=O)O[C-]1C(=O)NC(=O)C1CN | C | 1493.5 |
| [CH2-]C(=O)OC1C(=O)NC(=O)C1CN | C | 1496.6 |
| CC(=O)OC1C(=O)NC(=O)C1C[NH-] | N | 1585.8 |